# Reaction energies, calculated (isolated molecules, 298.15 K, ±0.6 to 1.3 kcal/mol)

reaction: type; heat of reaction (kcal/mol); Gibbs energy of reaction (kcal/mol)
CNC1CC2CCCC2C1 + chlorine, ClCl -> CNC1CC2CCCC2(Cl)C1 + hydrogen chloride, Cl: chlorination of a saturated carbon; -33.3; -32.8
CNC1CC2CCCC2C1 + chlorine, ClCl -> CNC1CC2CCCC2C1Cl + hydrogen chloride, Cl: chlorination of a saturated carbon; -32.6; -31.9
CNC1CCC(Cl)CC1 -> CNC1CC=CCC1 + hydrogen chloride, Cl: loss of hydrogen chloride; 16.4; 5.5
CNC1CCC(Cl)CC1 + water, O -> CNC1CCC(O)CC1 + hydrogen chloride, Cl: exchange of chlorine for hydroxyl; 5.9; 6.4
CNC1CCC(F)(C(F)(F)F)CC1 + chlorine, ClCl -> FC(F)(F)C1(F)CCC(NCCl)CC1 + hydrogen chloride, Cl: chlorination of a saturated carbon; -35.0; -34.0
CNC1CCC(F)(C(F)(F)F)CC1 + chlorine, ClCl -> CNC1CCC(F)(C(F)(F)F)CC1Cl + hydrogen chloride, Cl: chlorination of a saturated carbon; -31.6; -30.9
CNC1CCC(N(C)c2ccccc2C(C)c2cccnc2)NC1 + nitric acid, O[N+](=O)[O-] -> CNC1CCC(N(C)c2ccccc2C(C)c2cncc([N+](=O)[O-])c2)NC1 + water, O: nitration of the aromatic ring with nitric acid; -24.9; -23.1
CNC1CCC(N(C)c2ccccc2C(C)c2cccnc2)NC1 + nitric acid, O[N+](=O)[O-] -> CNC1CCC(N(C)c2ccc([N+](=O)[O-])cc2C(C)c2cccnc2)NC1 + water, O: nitration of the aromatic ring with nitric acid; -29.1; -27.4
CNC1CCC(Nc2cn[nH]c2)c2cnccc21 + chlorine, ClCl -> CNC1CC(Cl)C(Nc2cn[nH]c2)c2cnccc21 + hydrogen chloride, Cl: chlorination of a saturated carbon; -31.1; -30.1
CNC1CCC(Nc2cn[nH]c2)c2cnccc21 + chlorine, ClCl -> CNC1CCC(Nc2c[nH]nc2Cl)c2cnccc21 + hydrogen chloride, Cl: chlorination of the aromatic ring; -28.6; -27.4